**Calculated conformers (gas phase, atoms numbered as in the SMILES, hydrogens last, from a machine-learned potential, ±0.004 eV)**

CC(C)(CS(C)(=O)=O)c1ccc(S(C)(=O)=O)nn1:

| conformer | shape | energy above the lowest (eV) |
| --- | --- | --- |
| 1 | C1-C2-C4-S5 55°; C2-C4-S5-C6 158°; C1-C2-C9-C10 10°; C11-C12-S13-C14 -132° | 0.000 |
| 2 | C1-C2-C4-S5 66°; C2-C4-S5-C6 122°; C1-C2-C9-C10 21°; C11-C12-S13-C14 -136° | 0.013 |
| 3 | C1-C2-C4-S5 69°; C2-C4-S5-C6 111°; C1-C2-C9-C10 9°; C11-C12-S13-C14 137° | 0.019 |
| 4 | C1-C2-C4-S5 -174°; C2-C4-S5-C6 -154°; C1-C2-C9-C10 110°; C11-C12-S13-C14 -145° | 0.020 |

CC(C)(CS(C)(=O)=O)c1ccon1:

| conformer | shape | energy above the lowest (eV) |
| --- | --- | --- |
| 1 | C1-C2-C4-S5 -71°; C2-C4-S5-C6 -84°; C1-C2-C9-C10 19° | 0.000 |
| 2 | C1-C2-C4-S5 -53°; C2-C4-S5-C6 -172°; C1-C2-C9-C10 58° | 0.040 |
| 3 | C1-C2-C4-S5 62°; C2-C4-S5-C6 -180°; C1-C2-C9-C10 -59° | 0.043 |
| 4 | C1-C2-C4-S5 51°; C2-C4-S5-C6 155°; C1-C2-C9-C10 12° | 0.043 |
| 5 | C1-C2-C4-S5 50°; C2-C4-S5-C6 55°; C1-C2-C9-C10 178° | 0.061 |

CC(C)(CS(N)(=O)=O)[C@@H]1C[C@@H](C(F)(F)F)C1:

| conformer | shape | energy above the lowest (eV) |
| --- | --- | --- |
| 1 | C1-C2-C4-S5 -169°; C2-C4-S5-N6 -172°; C4-S5-N6-H25 115°; C1-C2-C9-C10 54°; C10-C11-C12-F13 -67° | 0.000 |
| 2 | C1-C2-C4-S5 -47°; C2-C4-S5-N6 -171°; C4-S5-N6-H25 113°; C1-C2-C9-C10 57°; C10-C11-C12-F13 50° | 0.003 |
| 3 | C1-C2-C4-S5 -175°; C2-C4-S5-N6 -174°; C4-S5-N6-H25 -120°; C1-C2-C9-C10 58°; C10-C11-C12-F13 51° | 0.007 |
| 4 | C1-C2-C4-S5 67°; C2-C4-S5-N6 -169°; C4-S5-N6-H25 -122°; C1-C2-C9-C10 -53°; C10-C11-C12-F13 171° | 0.014 |
| 5 | C1-C2-C4-S5 65°; C2-C4-S5-N6 -178°; C4-S5-N6-H25 -118°; C1-C2-C9-C10 -69°; C10-C11-C12-F13 172° | 0.021 |